Bonds broken and formed (computed, isolated molecules, 298.15 K, bond dissociation enthalpies in kcal/mol, from a machine-learned potential, ±0.5 kcal/mol)

C#CCOC[N+](=O)[O-] + methane, C → methoxymethylacetylene, C#CCOC + nitromethane, C[N+](=O)[O-]
Broken: O-C in C#CCOC[N+](=O)[O-] 87.8, C-H in methane, C 104.7
Formed: O-C in methoxymethylacetylene, C#CCOC 84.8, C-H in nitromethane, C[N+](=O)[O-] 101.0
ΔH = 192.5 - 185.8 = 6.7 kcal/mol